Calculated deprotonation enthalpies (gas phase, 298.15 K, machine-learned potential, ±0.02 eV):

O=[N+]([O-])c1ccc2ccc3c(c2c1)CNCC3

| ion formed | atom | deprotonation enthalpy (eV) |
| --- | --- | --- |
| O=[N+]([O-])c1ccc2ccc3c(c2c1)C[N-]CC3 | N | 16.327 |

O=[N+]([O-])c1cccc(NO)c1

| ion formed | atom | deprotonation enthalpy (eV) |
| --- | --- | --- |
| O=[N+]([O-])c1cccc([N-]O)c1 | N | 14.869 |
| O=[N+]([O-])c1cccc(N[O-])c1 | O | 15.061 |

O=[N+]([O-])c1cn[nH]n1

| ion formed | atom | deprotonation enthalpy (eV) |
| --- | --- | --- |
| O=[N+]([O-])c1cn[n-]n1 | N | 14.003 |